# Calculated enthalpies of isomers of C10H17N3O3S4 (isolated molecules, 298.15 K, machine-learned potential, ±0.013 eV)

{"isomer": "C=C[C@@H]1C[C@@]2(S(=O)(=O)N[C@@H]3C[C@@H](O)SS3)CSN[C@@H]2N1", "relative_enthalpy_ev": 0.547}
{"isomer": "C=C[C@@H]1C[C@@]2(S(=O)(=O)N[C@@H]3C[C@H](O)SS3)CSN[C@@H]2N1", "relative_enthalpy_ev": 0.499}
{"isomer": "C=C[C@@H]1C[C@@]2(S(=O)(=O)N[C@H]3C[C@@H](O)SS3)CSN[C@@H]2N1", "relative_enthalpy_ev": 0.483}
{"isomer": "C=C[C@@H]1C[C@@]2(S(=O)(=O)N[C@@H]3C[C@@H](O)SS3)CSN[C@H]2N1", "relative_enthalpy_ev": 0.000}